Calculated bond lengths and angles (gas phase, atoms numbered as in the SMILES, hydrogens last)

C#CC[C@](C)(CC#Cc1nc[nH]n1)[C@]1(NC[C@@H]2CCCS2)C[C@@H]1Cl:

bond	length (Å)
C1#C2	1.206
C2-C3	1.462
C3-C4	1.544
C4-C5	1.529
C4-C6	1.548
C6-C7	1.459
C7#C8	1.208
C8-C9	1.421
C9:N10	1.371
N10:C11	1.315
C11:N12	1.342
N12:N13	1.348
C4-C14	1.550
C14-N15	1.438
N15-C16	1.450
C16-C17	1.517
C17-C18	1.524
C18-C19	1.522
C19-C20	1.523
C20-S21	1.824
C14-C22	1.515
C22-C23	1.493
C23-Cl24	1.762
N13:C9	1.326
C23-C14	1.517
S21-C17	1.833

angle	value (degrees)
C1-C2-C3	179.3
C2-C3-C4	113.5
C3-C4-C5	108.1
C3-C4-C6	108.9
C3-C4-C14	107.9
C5-C4-C6	107.8
C5-C4-C14	113.3
C6-C4-C14	110.6
C4-C6-C7	113.1
C6-C7-C8	176.7
C7-C8-C9	171.8
C8-C9-N10	121.4
C8-C9-N13	123.9
N10-C9-N13	114.7

CSC(C)(C)[C@H]1CO[C@@H]2SCC[C@@]21C=O:

bond	length (Å)
C1-S2	1.799
S2-C3	1.832
C3-C4	1.530
C3-C5	1.528
C3-C6	1.541
C6-C7	1.535
C7-O8	1.418
O8-C9	1.408
C9-S10	1.828
S10-C11	1.814
C11-C12	1.517
C12-C13	1.534
C13-C14	1.526
C14=O15	1.208
C13-C6	1.558
C13-C9	1.555

angle	value (degrees)
C1-S2-C3	103.6
S2-C3-C4	108.4
S2-C3-C5	104.2
S2-C3-C6	111.9
C4-C3-C5	109.2
C4-C3-C6	109.0
C5-C3-C6	113.9
C3-C6-C7	112.6
C3-C6-C13	120.3
C7-C6-C13	99.5
C6-C7-O8	105.2
C7-O8-C9	107.7
O8-C9-S10	113.0
O8-C9-C13	107.7

C=C[C@H]1CC[C@H](NC(=O)c2cnc(S(C)(=O)=O)nc2)C1:

bond	length (Å)
C1=C2	1.332
C2-C3	1.492
C3-C4	1.537
C4-C5	1.544
C5-C6	1.541
C6-N7	1.460
N7-C8	1.352
C8=O9	1.220
C8-C10	1.497
C10:C11	1.390
C11:N12	1.335
N12:C13	1.327
C13-S14	1.799
S14-C15	1.761
S14=O16	1.430
S14=O17	1.430
C13:N18	1.325
N18:C19	1.332
C6-C20	1.529
C20-C3	1.531
C19:C10	1.391

angle	value (degrees)
C1-C2-C3	124.9
C2-C3-C4	113.7
C2-C3-C20	114.0
C4-C3-C20	101.9
C3-C4-C5	105.5
C4-C5-C6	106.2
C5-C6-N7	109.8
C5-C6-C20	104.4
N7-C6-C20	110.5
C6-N7-C8	121.2
N7-C8-O9	123.3
N7-C8-C10	116.0
O9-C8-C10	120.7
C8-C10-C11	118.6

C=C[C@H]1CC[C@@H](NC(=O)c2cnc(S(C)(=O)=O)nc2)C1:

bond	length (Å)
C1=C2	1.332
C2-C3	1.492
C3-C4	1.532
C4-C5	1.525
C5-C6	1.541
C6-N7	1.459
N7-C8	1.352
C8=O9	1.220
C8-C10	1.497
C10:C11	1.392
C11:N12	1.332
N12:C13	1.325
C13-S14	1.799
S14-C15	1.761
S14=O16	1.430
S14=O17	1.430
C13:N18	1.327
N18:C19	1.335
C6-C20	1.542
C20-C3	1.539
C19:C10	1.391

angle	value (degrees)
C1-C2-C3	124.8
C2-C3-C4	114.6
C2-C3-C20	113.3
C4-C3-C20	102.2
C3-C4-C5	102.6
C4-C5-C6	104.4
C5-C6-N7	111.7
C5-C6-C20	105.4
N7-C6-C20	110.1
C6-N7-C8	120.7
N7-C8-O9	123.0
N7-C8-C10	116.3
O9-C8-C10	120.6
C8-C10-C11	125.1